# Bonds broken and formed (calculated, isolated molecules, 298.15 K, bond dissociation enthalpies in kJ/mol, ±3 kJ/mol)

Clc1ccc(C2=CC3C=CCC2C3)cc1 + Cl -> ClC1=CC2C=CCC1C2 + Clc1ccccc1; broken C-C in Clc1ccc(C2=CC3C=CCC2C3)cc1 510, Cl-H in Cl 431; formed C-Cl in ClC1=CC2C=CCC1C2 417, C-H in Clc1ccccc1 475; ΔH 941 - 892 = 49 kJ/mol